Bond dissociation enthalpy by substituent, computed (gas phase, 298.15 K, ±2 kJ/mol)

| substituent | molecule | product | bond dissociation enthalpy (kJ/mol) |
| --- | --- | --- | --- |
| carbamoyl | NC(=O)CCCCS | NC(=O)[CH]CCCS + [H] | 389.3 |
| methylthio | CSCCCCS | CS[CH]CCCS + [H] | 389.5 |
| cyclopropyl | SCCCCC1CC1 | SCCC[CH]C1CC1 + [H] | 404.9 |
| ethyl | CCCCCCS | CC[CH]CCCS + [H] | 413.1 |
| benzyl | SCCCCCc1ccccc1 | SCCC[CH]Cc1ccccc1 + [H] | 413.7 |
| hydroxymethyl | OCCCCCS | OC[CH]CCCS + [H] | 415.4 |
| fluoro | FCCCCS | F[CH]CCCS + [H] | 415.7 |
| methylsulfonyl | CS(=O)(=O)CCCCS | CS(=O)(=O)[CH]CCCS + [H] | 417.5 |

| substituent | molecule | product | bond dissociation enthalpy (kJ/mol) |
| --- | --- | --- | --- |
| dimethylphosphino | CP(C)C=C=CCO | CP(C)[C]=C=CCO + [H] | 357.4 |
| 4-nitrophenyl | O=[N+]([O-])c1ccc(C=C=CCO)cc1 | O=[N+]([O-])c1ccc([C]=C=CCO)cc1 + [H] | 362.8 |
| methyl | CC=C=CCO | C[C]=C=CCO + [H] | 365.6 |
| carboxymethyl | O=C(O)CC=C=CCO | O=C(O)C[C]=C=CCO + [H] | 374.0 |
| dimethylamino | CN(C)C=C=CCO | CN(C)[C]=C=CCO + [H] | 377.3 |
| H | C=C=CCO | [CH]=C=CCO + [H] | 378.4 |
| methoxycarbonyl | COC(=O)C=C=CCO | COC(=O)[C]=C=CCO + [H] | 389.0 |
| methylsulfinyl | CS(=O)C=C=CCO | CS(=O)[C]=C=CCO + [H] | 401.3 |

| substituent | molecule | product | bond dissociation enthalpy (kJ/mol) |
| --- | --- | --- | --- |
| dimethylamino | CN(C)COP(=O)(O)OP(=O)(O)O | CN(C)COP(=O)(O)OP([O])(=O)O + [H] | 472.4 |
| propargyl | C#CCCOP(=O)(O)OP(=O)(O)O | C#CCCOP(=O)(O)OP([O])(=O)O + [H] | 490.9 |
| carboxy | O=C(O)COP(=O)(O)OP(=O)(O)O | [O]P(=O)(O)OP(=O)(O)OCC(=O)O + [H] | 491.4 |
| methyl | CCOP(=O)(O)OP(=O)(O)O | CCOP(=O)(O)OP([O])(=O)O + [H] | 492.9 |
| cyclobutyl | O=P(O)(O)OP(=O)(O)OCC1CCC1 | [O]P(=O)(O)OP(=O)(O)OCC1CCC1 + [H] | 495.3 |
| 4-aminophenyl | Nc1ccc(COP(=O)(O)OP(=O)(O)O)cc1 | Nc1ccc(COP(=O)(O)OP([O])(=O)O)cc1 + [H] | 497.4 |
| silyl | O=P(O)(O)OP(=O)(O)OC[SiH3] | [O]P(=O)(O)OP(=O)(O)OC[SiH3] + [H] | 498.9 |
| cyano | N#CCOP(=O)(O)OP(=O)(O)O | N#CCOP(=O)(O)OP([O])(=O)O + [H] | 501.9 |